Computed deprotonation enthalpies of C#CCC(O)Cl (isolated molecules, 298.15 K, ±0.4 kcal/mol)

| ion formed | atom | deprotonation enthalpy (kcal/mol) |
| --- | --- | --- |
| [C-]#CCC(O)Cl | C | 365.3 |